Bond lengths and angles of C=C(C)/C(O)=C\C(=O)CC(N)=O (calculated, isolated molecules, atoms numbered as in the SMILES, hydrogens last)

bond: length (Å)
C1=C2: 1.336
C2-C3: 1.500
C2-C4: 1.473
C4-O5: 1.357
C4=C6: 1.350
C6-C7: 1.464
C7=O8: 1.224
C7-C9: 1.518
C9-C10: 1.524
C10-N11: 1.350
C10=O12: 1.217

angle: value (degrees)
C1-C2-C3: 123.5
C1-C2-C4: 119.5
C3-C2-C4: 117.0
C2-C4-O5: 111.4
C2-C4-C6: 127.0
O5-C4-C6: 121.5
C4-C6-C7: 128.1
C6-C7-O8: 119.3
C6-C7-C9: 121.3
O8-C7-C9: 119.1
C7-C9-C10: 115.0
C9-C10-N11: 115.1
C9-C10-O12: 121.2
N11-C10-O12: 123.7